Conformers of N#CC/C=C/C=C/C=C/OC(F)(F)F (calculated, isolated molecules, atoms numbered as in the SMILES, hydrogens last, ±0.1 kcal/mol)

| conformer | shape | energy above the lowest (kcal/mol) |
| --- | --- | --- |
| 1 | C2-C3-C4-C5 121°; C4-C5-C6-C7 180°; C6-C7-C8-C9 180°; C8-C9-O10-C11 -180°; C9-O10-C11-F12 -180° | 0.00 |
| 2 | C2-C3-C4-C5 0°; C4-C5-C6-C7 -180°; C6-C7-C8-C9 -180°; C8-C9-O10-C11 0°; C9-O10-C11-F12 180° | 0.32 |
| 3 | C2-C3-C4-C5 122°; C4-C5-C6-C7 180°; C6-C7-C8-C9 180°; C8-C9-O10-C11 0°; C9-O10-C11-F12 180° | 1.24 |
| 4 | C2-C3-C4-C5 0°; C4-C5-C6-C7 179°; C6-C7-C8-C9 32°; C8-C9-O10-C11 -171°; C9-O10-C11-F12 59° | 2.09 |
| 5 | C2-C3-C4-C5 -1°; C4-C5-C6-C7 -32°; C6-C7-C8-C9 179°; C8-C9-O10-C11 175°; C9-O10-C11-F12 -60° | 2.34 |